Calculated positions (Å), relaxed molecules. Atoms in no particular order

atom x y z
C1 -2.756 1.998 1.443
O2 3.528 -1.860 1.043
H3 -0.931 1.972 -1.925
C4 -2.515 1.396 -0.653
C5 2.108 -0.047 0.268
H6 -4.456 0.446 -0.882
C7 -3.750 0.974 -0.266
H8 -2.356 1.339 -2.767
C9 -3.909 1.374 1.101
O10 -1.892 2.018 0.390
C11 2.429 -1.398 0.401
H12 -0.206 -2.756 -1.223
C13 0.950 0.311 -0.411
C14 1.590 -2.376 -0.143
H15 -1.892 -1.152 -2.135
H16 -4.761 1.218 1.737
B17 -1.198 -0.268 -1.724
C18 0.442 -1.995 -0.809
H19 5.199 -1.465 2.078
C20 0.085 -0.641 -0.967
H21 4.811 -0.239 0.850
H22 0.709 1.363 -0.494
H23 -2.408 2.467 2.344
H24 2.742 0.720 0.685
H25 3.886 -0.306 2.371
H26 1.863 -3.414 -0.024
C27 4.398 -0.899 1.613
C28 -1.713 1.215 -1.898

SMILES: COc1ccc(BCc2ccco2)cc1


atom x y z
C1 -0.356 1.239 1.952
H2 -0.951 -0.641 -1.829
H3 -1.499 -2.312 -0.152
H4 0.321 1.331 -1.403
H5 0.900 2.262 0.656
H6 1.360 0.607 0.887
H7 0.638 -2.387 -1.251
C8 0.496 1.249 0.716
C9 -0.458 -0.576 -0.856
O10 -2.654 -0.705 0.222
O11 -1.563 1.237 1.990
H12 -1.216 1.411 -0.568
O13 0.386 1.279 3.071
C14 2.609 -0.288 -2.641
H15 -2.584 0.085 0.768
H16 -0.234 1.307 3.811
C17 1.824 -0.786 -1.873
H18 3.305 0.135 -3.321
H19 -0.890 -1.289 1.141
H20 1.320 -1.437 0.045
C21 -1.367 -1.273 0.153
C22 0.858 -1.363 -0.943
C23 -0.246 0.912 -0.573

SMILES: C#CC[C@@H](CO)CCC(=O)O